## Bond dissociation enthalpies of O=[N+]([O-])c1ccc(C=CC=NB(O)O)cc1 (calculated, isolated molecules, 298.15 K, ±3 kJ/mol)

{"bond": "C-N", "radicals_formed": "O=[N+][O-] + OB(O)N=CC=Cc1cc[c]cc1", "bond_dissociation_enthalpy_kj_per_mol": 307}
{"bond": "C-H", "radicals_formed": "O=[N+]([O-])c1ccc(C=C[C]=NB(O)O)cc1 + [H] (hydrogen atom)", "bond_dissociation_enthalpy_kj_per_mol": 355}
{"bond": "C-C", "radicals_formed": "[CH]=Cc1ccc([N+](=O)[O-])cc1 + [CH]=NB(O)O", "bond_dissociation_enthalpy_kj_per_mol": 423}
{"bond": "C-H", "radicals_formed": "O=[N+]([O-])c1ccc([C]=CC=NB(O)O)cc1 + [H] (hydrogen atom)", "bond_dissociation_enthalpy_kj_per_mol": 436}
{"bond": "C-H", "radicals_formed": "O=[N+]([O-])c1ccc(C=[C]C=NB(O)O)cc1 + [H] (hydrogen atom)", "bond_dissociation_enthalpy_kj_per_mol": 446}
{"bond": "B-N", "radicals_formed": "[N]=CC=Cc1ccc([N+](=O)[O-])cc1 + O[B]O", "bond_dissociation_enthalpy_kj_per_mol": 448}
{"bond": "O-H", "radicals_formed": "[O]B(O)N=CC=Cc1ccc([N+](=O)[O-])cc1 + [H] (hydrogen atom)", "bond_dissociation_enthalpy_kj_per_mol": 471}
{"bond": "C-H", "radicals_formed": "O=[N+]([O-])c1c[c]c(C=CC=NB(O)O)cc1 + [H] (hydrogen atom)", "bond_dissociation_enthalpy_kj_per_mol": 473}
{"bond": "C-H", "radicals_formed": "O=[N+]([O-])c1[c]cc(C=CC=NB(O)O)cc1 + [H] (hydrogen atom)", "bond_dissociation_enthalpy_kj_per_mol": 484}
{"bond": "C-C", "radicals_formed": "O=[N+]([O-])c1cc[c]cc1 + [CH]=CC=NB(O)O", "bond_dissociation_enthalpy_kj_per_mol": 497}
{"bond": "B-O", "radicals_formed": "O=[N+]([O-])c1ccc(C=CC=N[B]O)cc1 + [OH] (hydroxyl radical)", "bond_dissociation_enthalpy_kj_per_mol": 520}